## Isomers of C14H19N (calculated, gas phase, 298.15 K, machine-learned potential, ±1 kJ/mol)

isomer: relative enthalpy (kJ/mol)
CC(C)(C)/C=C\C=C/c1ccc(N)cc1: 27
CC(C)(C)/C=C\C=C\c1ccc(N)cc1: 16
CC(C)(C)/C=C/C=C\c1ccc(N)cc1: 9
CC(C)(C)/C=C/C=C/c1ccc(N)cc1: 0